Conformers (computed, gas phase, atoms numbered as in the SMILES, hydrogens last, ±0.1 kcal/mol):

**C=C/C(=N/O)[C@@]12N[C@@H](C(C)C)C[C@H]1OCO2**

conformer: shape | relative energy (kcal/mol)
1: C1-C2-C3-N4 -34°; C3-N4-O5-H20 175°; C2-C3-C6-N7 -120°; N7-C8-C9-C10 -59°; hydrogen bond N7-H···O5 2.13 Å | 0.00
2: C1-C2-C3-N4 30°; C3-N4-O5-H20 179°; C2-C3-C6-N7 -135°; N7-C8-C9-C10 -59°; hydrogen bond N7-H···O5 2.03 Å | 0.98
3: C1-C2-C3-N4 -166°; C3-N4-O5-H20 -23°; C2-C3-C6-N7 57°; N7-C8-C9-C10 61°; hydrogen bond O5-H···O14 1.72 Å | 1.27
4: C1-C2-C3-N4 29°; C3-N4-O5-H20 179°; C2-C3-C6-N7 -132°; N7-C8-C9-C10 -174°; hydrogen bond N7-H···O5 2.07 Å | 1.48
5: C1-C2-C3-N4 -166°; C3-N4-O5-H20 -23°; C2-C3-C6-N7 57°; N7-C8-C9-C10 -66°; hydrogen bond O5-H···O14 1.72 Å | 1.55

**C=C/C(=N/O)[C@@]12N[C@H](C(C)C)C[C@H]1OCO2**

1: C1-C2-C3-N4 -33°; C3-N4-O5-H20 175°; C2-C3-C6-N7 -119°; N7-C8-C9-C10 63°; hydrogen bond N7-H···O5 2.13 Å | 0.00
2: C1-C2-C3-N4 -34°; C3-N4-O5-H20 175°; C2-C3-C6-N7 -119°; N7-C8-C9-C10 51°; hydrogen bond N7-H···O5 2.13 Å | 0.15
3: C1-C2-C3-N4 29°; C3-N4-O5-H20 180°; C2-C3-C6-N7 -134°; N7-C8-C9-C10 62°; hydrogen bond N7-H···O5 2.03 Å | 1.02
4: C1-C2-C3-N4 31°; C3-N4-O5-H20 179°; C2-C3-C6-N7 -134°; N7-C8-C9-C10 171°; hydrogen bond N7-H···O5 2.04 Å | 1.31
5: C1-C2-C3-N4 166°; C3-N4-O5-H20 178°; C2-C3-C6-N7 -120°; N7-C8-C9-C10 -63°; hydrogen bond N7-H···O5 2.10 Å | 2.22

**C=C/C(=N\O)[C@@H]1Nc2c(noc2C(=O)Oc2ccccc2C)[C@@H]1Br**

1: C1-C2-C3-N4 -169°; C3-N4-O5-H28 -179°; C2-C3-C6-N7 -169°; O11-C12-C13-O14 175°; C12-C13-O15-C16 -179° | 0.00
2: C1-C2-C3-N4 -170°; C3-N4-O5-H28 -179°; C2-C3-C6-N7 -168°; O11-C12-C13-O14 -8°; C12-C13-O15-C16 175° | 0.22
3: C1-C2-C3-N4 -169°; C3-N4-O5-H28 -179°; C2-C3-C6-N7 -169°; O11-C12-C13-O14 173°; C12-C13-O15-C16 177° | 0.55
4: C1-C2-C3-N4 -173°; C3-N4-O5-H28 -179°; C2-C3-C6-N7 30°; O11-C12-C13-O14 -178°; C12-C13-O15-C16 180° | 1.42

**C=C/C(=N/O)c1ccc(O)cn1**

1: C1-C2-C3-N4 -176°; C3-N4-O5-H16 177°; C2-C3-C6-C7 -122°; C8-C9-O10-H19 -180° | 0.00
2: C1-C2-C3-N4 160°; C3-N4-O5-H16 14°; C2-C3-C6-C7 -33°; C8-C9-O10-H19 -178°; hydrogen bond O5-H···N12 1.76 Å | 0.55
3: C1-C2-C3-N4 -35°; C3-N4-O5-H16 6°; C2-C3-C6-C7 -10°; C8-C9-O10-H19 -179°; hydrogen bond O5-H···N12 1.71 Å | 1.08
4: C1-C2-C3-N4 26°; C3-N4-O5-H16 -174°; C2-C3-C6-C7 142°; C8-C9-O10-H19 180° | 1.38

**C=C/C(=N/O)c1cnno1**

1: C1-C2-C3-N4 -173°; C3-N4-O5-H14 178°; C2-C3-C6-C7 -165° | 0.00
2: C1-C2-C3-N4 -25°; C3-N4-O5-H14 178°; C2-C3-C6-C7 -178° | 0.46
3: C1-C2-C3-N4 31°; C3-N4-O5-H14 -179°; C2-C3-C6-C7 20° | 4.06

15
C=C/C(=N/O)c1cnno1 conformer 1, 0.00 kcal/mol
C -0.824 1.858 1.499
C -0.497 0.571 1.655
C -0.048 -0.377 0.632
N 0.045 -1.590 1.073
O 0.443 -2.496 0.106
C 0.258 -0.003 -0.749
C 0.431 -0.699 -1.908
N 0.698 0.220 -2.893
N 0.707 1.382 -2.421
O 0.424 1.299 -1.030
H -1.163 2.421 2.356
H -0.767 2.370 0.554
H -0.583 0.111 2.630
H 0.490 -3.317 0.602
H 0.385 -1.749 -2.105

15
C=C/C(=N/O)c1cnno1 conformer 2, 0.46 kcal/mol
C -2.527 -0.331 1.115
C -1.194 -0.375 1.133
C -0.364 -0.238 -0.077
N -0.899 -0.563 -1.203
O -0.046 -0.353 -2.277
C 1.006 0.246 0.072
C 2.038 0.536 -0.768
N 3.085 0.958 0.015
N 2.763 0.941 1.228
O 1.421 0.488 1.326
H -3.071 -0.175 0.195
H -3.090 -0.451 2.028
H -0.660 -0.497 2.064
H -0.569 -0.668 -3.018
H 2.107 0.480 -1.834

15
C=C/C(=N/O)c1cnno1 conformer 3, 4.06 kcal/mol
C -0.921 -0.174 -2.458
C 0.017 -0.169 -1.509
C -0.262 -0.454 -0.090
N -1.220 -1.274 0.165
O -1.461 -1.423 1.518
C 0.569 0.252 0.887
C 1.305 1.385 0.726
N 1.930 1.633 1.921
N 1.630 0.745 2.758
O 0.742 -0.178 2.140
H -1.955 -0.374 -2.216
H -0.663 0.013 -3.489
H 1.046 0.054 -1.757
H -2.180 -2.060 1.530
H 1.422 2.026 -0.127

**C=C/C(=N/O)c1ncncc1C#Cn1ncnn1**

1: C1-C2-C3-N4 -178°; C3-N4-O5-H22 -179°; C2-C3-C6-N7 72° | 0.00
2: C1-C2-C3-N4 179°; C3-N4-O5-H22 180°; C2-C3-C6-N7 -73° | 0.10
3: C1-C2-C3-N4 -29°; C3-N4-O5-H22 -179°; C2-C3-C6-N7 58° | 2.20
4: C1-C2-C3-N4 29°; C3-N4-O5-H22 -180°; C2-C3-C6-N7 -58° | 2.34